Acidities of CCC1CC(Cc2ccccc2)CCC1=O (calculated, isolated molecules, 298.15 K, from a machine-learned potential, ±0.6 kcal/mol)

ion formed: atom; deprotonation enthalpy (kcal/mol)
CC[C-]1CC(Cc2ccccc2)CCC1=O: C; 363.9
CCC1CC(Cc2ccccc2)C[CH-]C1=O: C; 366.9